# Enthalpies of isomers (computed, isolated molecules, 298.15 K)

## C10H10O3 (±0.02 eV)

isomer                   enthalpy above the lowest of these (eV)
CCc1ccc(C(=O)O)c(C=O)c1  0.000
CC(=O)c1c(C=O)cccc1CO    0.847

## C14H22OSi (±0.03 eV)

isomer                                   enthalpy above the lowest of these (eV)
CCOc1cccc2c1C[C@@H]([Si](C)(C)C)C2       0.000
C[Si](C)(C)C[C@@H](CC=O)Cc1ccccc1        0.061
C[Si](C)(C)[C@@H]1CC[C@H](Oc2ccccc2)C1   0.121
C[Si](C)(C)[C@@H](CC=O)CCc1ccccc1        0.172
C=C[C@H](C[C@H](C=C)[Si](C)(C)C)c1ccco1  1.718

## C8H6N2O3 (±0.02 eV)

isomer                           enthalpy above the lowest of these (eV)
O=C(O)c1ccc2nc(O)[nH]c2c1        0.000
O=C(O)c1nc2ccc(O)cc2[nH]1        0.289
O=[N+]([O-])c1c[nH]c2cc(O)ccc12  3.807
Nc1cc2ccc([N+](=O)[O-])cc2o1     3.969
O=[N+]([O-])c1ccc2c(O)c[nH]c2c1  3.999

## C12H11F3 (±0.03 eV)

isomer                               enthalpy above the lowest of these (eV)
FC(F)(F)c1ccc(C2=CCCC2)cc1           0.000
FC(F)(F)c1ccc([C@@H]2C=CCC2)cc1      0.159
FC(F)(F)[C@@H]1C[C@H]1/C=C/c1ccccc1  0.917
FC(F)(F)c1ccc(/C=C/C2CC2)cc1         1.050
FC(F)(F)/C(=C/c1ccccc1)C1CC1         1.074
C=C(c1ccc(C(F)(F)F)cc1)C1CC1         1.076
C=C[C@@H]1C[C@H]1c1ccc(C(F)(F)F)cc1  1.098
Fc1ccc(/C=C(/C(F)F)C2CC2)cc1         1.580

## C7H12BF2NO2S (±0.01 eV)

isomer                                  enthalpy above the lowest of these (eV)
OB(O)[C@@H]1CNC[C@]2(C(F)F)SC[C@H]12    0.000
OB(O)[C@@H]1CNC[C@@]2(C(F)F)SC[C@@H]12  0.041
OB(O)[C@@H]1CNC[C@@]2(C(F)F)SC[C@H]12   0.312
OB(O)[C@@H]1CNC[C@]2(C(F)F)SC[C@@H]12   0.341

## C12H16N2O3S2 (±0.013 eV)

isomer                                          enthalpy above the lowest of these (eV)
O=S(=O)(N[C@@H]1C[C@H]2SCOC[C@H]2N1)c1ccccc1    0.000
O=S(=O)(N[C@@H]1C[C@@H]2SCOC[C@@H]2N1)c1ccccc1  0.026
O=S(=O)(N[C@@H]1C[C@@H]2SCOC[C@H]2N1)c1ccccc1   0.117
O=S(=O)(N[C@@H]1C[C@H]2SCOC[C@@H]2N1)c1ccccc1   0.125